# Proton affinities, computed (isolated molecules, 298.15 K, ±2 kJ/mol)

## CSc1cc(N)cc(OC(C)=O)c1

{"ion_formed": "CSc1cc([NH3+])cc(OC(C)=O)c1", "atom": "N", "proton_affinity_kj_per_mol": 889.0}
{"ion_formed": "CSc1cc(N)cc(OC(C)=[OH+])c1", "atom": "O", "proton_affinity_kj_per_mol": 863.6}
{"ion_formed": "C[SH+]c1cc(N)cc(OC(C)=O)c1", "atom": "S", "proton_affinity_kj_per_mol": 858.9}
{"ion_formed": "CSc1cc(N)cc([OH+]C(C)=O)c1", "atom": "O", "proton_affinity_kj_per_mol": 780.8}

## CSc1cc(NC(C)=O)cc(C(F)(F)F)c1

{"ion_formed": "CSc1cc(NC(C)=[OH+])cc(C(F)(F)F)c1", "atom": "O", "proton_affinity_kj_per_mol": 878.1}
{"ion_formed": "C[SH+]c1cc(NC(C)=O)cc(C(F)(F)F)c1", "atom": "S", "proton_affinity_kj_per_mol": 833.5}

## Cc1cc(Br)cc(C(N)=O)c1

{"ion_formed": "Cc1cc(Br)cc(C(N)=[OH+])c1", "atom": "O", "proton_affinity_kj_per_mol": 884.2}